## Conformers, computed (isolated molecules, atoms numbered as in the SMILES, hydrogens last, ±0.1 kcal/mol)

### C1CC[C@H]2CNCCCN(C[C@]34CCC[C@H]3NCC4)[C@H]2OC1

conformer	shape	ΔE (kcal/mol)
1	C9-N10-C11-C12 -134°; N10-C11-C12-C13 -76°	0.00
2	C9-N10-C11-C12 -75°; N10-C11-C12-C13 -50°	0.30
3	C9-N10-C11-C12 -98°; N10-C11-C12-C13 65°	0.44
4	C9-N10-C11-C12 -87°; N10-C11-C12-C13 -171°	0.84
5	C9-N10-C11-C12 -169°; N10-C11-C12-C13 -84°	1.40

### C1CC[C@H]2CNCCCN(C[C@]34CCC[C@@H]3NCC4)[C@H]2OC1

conformer	shape	ΔE (kcal/mol)
1	C9-N10-C11-C12 -128°; N10-C11-C12-C13 -67°	0.00
2	C9-N10-C11-C12 -75°; N10-C11-C12-C13 -52°	0.58
3	C9-N10-C11-C12 -86°; N10-C11-C12-C13 -108°	1.21
4	C9-N10-C11-C12 90°; N10-C11-C12-C13 -55°	1.43
5	C9-N10-C11-C12 95°; N10-C11-C12-C13 -60°	1.65

### C1CC[C@H]2CNCCCN(C[C@]34CCC[C@@H]3NCC4)[C@@H]2OC1

conformer	shape	ΔE (kcal/mol)
1	C9-N10-C11-C12 132°; N10-C11-C12-C13 -49°	0.00
2	C9-N10-C11-C12 -109°; N10-C11-C12-C13 -76°	0.75
3	C9-N10-C11-C12 -75°; N10-C11-C12-C13 -29°	1.42
4	C9-N10-C11-C12 -111°; N10-C11-C12-C13 175°	2.11
5	C9-N10-C11-C12 -123°; N10-C11-C12-C13 -109°	2.72

### C1CC[C@H]2CNCN[C@@H]2CC1

conformer	shape	ΔE (kcal/mol)
1	C3 on C4 equatorial; C10 on C9 equatorial	0.00
2	C3 on C4 equatorial; C10 on C9 equatorial	0.62
3	C3 on C4 equatorial; C10 on C9 equatorial	2.45
4	differs in other angles	4.70
5	differs in other angles	6.08